Isomers, computed (isolated molecules, 298.15 K)

**C15H15NO (±0.03 eV)**

isomer                                 relative enthalpy (eV)
CC(=O)c1cccc(NCc2ccccc2)c1             0.886
CCNC(=O)c1cccc(-c2ccccc2)c1            0.218
NCc1cccc(C(=O)Cc2ccccc2)c1             0.906
CC(=O)CNc1cccc(-c2ccccc2)c1            0.822
NC(=O)CCc1cccc(-c2ccccc2)c1            0.000
O/N=C(\CCc1ccccc1)c1ccccc1             2.220
N#Cc1ccc(/C=C/[C@@H](C=O)C2CCC2)cc1    2.619
CC(=O)CCc1cccc(-c2ccncc2)c1            0.784
Cc1ccc(CC(=N)Oc2ccccc2)cc1             1.076
C=C/C=C/CO[C@@H](C=C)c1ccc(C#N)cc1     3.225
NC(=O)c1cccc(CCc2ccccc2)c1             0.015
CC(=O)[C@@H]1CCC=C[C@H]1c1ccc(C#N)cc1  1.276

**C12H18FNO4S2 (±0.013 eV)**

isomer                                                       relative enthalpy (eV)
CS[C@@H]1CC[C@@H](O)[C@@H]1[C@@H](F)Oc1c[nH]c(S(C)(=O)=O)c1  0.000
CS[C@@H]1CC[C@@H](O)[C@@H]1[C@H](F)Oc1c[nH]c(S(C)(=O)=O)c1   0.020
CS[C@@H]1CC[C@@H](O)[C@H]1[C@@H](F)Oc1c[nH]c(S(C)(=O)=O)c1   0.004
CS[C@@H]1CC[C@@H](O)[C@H]1[C@H](F)Oc1c[nH]c(S(C)(=O)=O)c1    0.047

**C8H8BrN7O2 (±0.03 eV)**

isomer                           relative enthalpy (eV)
Cc1ncc(Oc2nnn[nH]2)c(NNC=O)c1Br  0.000
CCOc1nncnc1C(=O)Cn1nnnc1Br       0.909

**C18H25NOS (±0.013 eV)**

isomer                                             relative enthalpy (eV)
OCC/C=C/[C@@]12CCCCC[C@@H]1[C@H](/C=C/c1ccsn1)C2   0.090
OCC/C=C\[C@@]12CCCCC[C@@H]1[C@@H](/C=C\c1ccsn1)C2  0.178
OCC/C=C/[C@@]12CCCCC[C@@H]1[C@@H](/C=C/c1ccsn1)C2  0.000
OCC/C=C/[C@@]12CCCCC[C@H]1[C@H](/C=C\c1ccsn1)C2    0.103

**C6H6ClF3O2 (±0.01 eV)**

isomer                        relative enthalpy (eV)
C=C[C@@H](O/C=C\Cl)OC(F)(F)F  0.000
C=C[C@@H](O/C=C/Cl)OC(F)(F)F  0.051

**C20H25BrO2 (±0.014 eV)**

isomer                                                    relative enthalpy (eV)
O=C(O[C@@H]1CC[C@@H]2CC[C@H]3CCCC[C@@]32C1)c1cccc(Br)c1   0.896
O=C(O[C@@H]1CC[C@@H]2CC[C@@H]3CCCC[C@]23C1)c1cccc(Br)c1   0.046
O=C(O[C@@H]1CC[C@@H]2CC[C@@H]3CCCC[C@@]23C1)c1cccc(Br)c1  0.000
O=C(O[C@@H]1CC[C@@H]2CC[C@H]3CCCC[C@]32C1)c1cccc(Br)c1    0.081

**C12H14O3 (±0.03 eV)**

isomer                        relative enthalpy (eV)
COC(=O)/C=C(\C)c1ccc(OC)cc1   0.378
COc1ccc(/C(C)=C\CC(=O)O)cc1   0.000
COc1ccc(/C=C(/C)OC(C)=O)cc1   0.276
C=C[C@@H](O)CC(=O)COc1ccccc1  1.030

**C7H9F3OS (±0.02 eV)**

isomer                                 relative enthalpy (eV)
C=C[C@@H](OC)S/C=C/C(F)(F)F            0.062
C[S@@](=O)/C=C/[C@H]1C[C@@H]1C(F)(F)F  0.299
C=C[C@@H](S)OC/C=C/C(F)(F)F            0.000